# Effects of one substituent, calculated (gas phase, 298.15 K, machine-learned potential, ±1.8 kJ/mol)

## Bond dissociation enthalpy

substituent	molecule	product	bond dissociation enthalpy (kJ/mol)
4-(trifluoromethyl)phenyl	O=NCCc1ccc(C(F)(F)F)cc1	O=NC[CH]c1ccc(C(F)(F)F)cc1 + [H]	369
4-fluorophenyl	O=NCCc1ccc(F)cc1	O=NC[CH]c1ccc(F)cc1 + [H]	368
dimethylphosphino	CP(C)CCN=O	CP(C)[CH]CN=O + [H]	393
fluoro	O=NCCF	O=NC[CH]F + [H]	410
2-furyl	O=NCCc1ccco1	O=NC[CH]c1ccco1 + [H]	356
cyclopropyl	O=NCCC1CC1	O=NC[CH]C1CC1 + [H]	397
silyl	O=NCC[SiH3]	O=NC[CH][SiH3] + [H]	409
ethyl	CCCCN=O	CC[CH]CN=O + [H]	408
4-pyridyl	O=NCCc1ccncc1	O=NC[CH]c1ccncc1 + [H]	372
tert-butyl	CC(C)(C)CCN=O	CC(C)(C)[CH]CN=O + [H]	409
cyano	N#CCCN=O	N#C[CH]CN=O + [H]	393
methyl	CCCN=O	C[CH]CN=O + [H]	407

substituent	molecule	product	bond dissociation enthalpy (kJ/mol)
cyclobutyl	CC(N)C1CCC1	CC([NH])C1CCC1 + [H]	421
propynyl	CC#CC(C)N	CC#CC(C)[NH] + [H]	424
nitro	CC(N)[N+](=O)[O-]	CC([NH])[N+](=O)[O-] + [H]	434
4-methylphenyl	Cc1ccc(C(C)N)cc1	Cc1ccc(C(C)[NH])cc1 + [H]	422
difluoromethyl	CC(N)C(F)F	CC([NH])C(F)F + [H]	429
4-nitrophenyl	CC(N)c1ccc([N+](=O)[O-])cc1	CC([NH])c1ccc([N+](=O)[O-])cc1 + [H]	424
4-chlorophenyl	CC(N)c1ccc(Cl)cc1	CC([NH])c1ccc(Cl)cc1 + [H]	424
benzyl	CC(N)Cc1ccccc1	CC([NH])Cc1ccccc1 + [H]	422
acetyl	CC(=O)C(C)N	CC(=O)C(C)[NH] + [H]	422
bromo	CC(N)Br	CC([NH])Br + [H]	435
isopropyl	CC(C)C(C)N	CC(C)C(C)[NH] + [H]	418
isopropenyl	C=C(C)C(C)N	C=C(C)C(C)[NH] + [H]	423

## Deprotonation enthalpy

substituent	molecule	product	deprotonation enthalpy (kJ/mol)
chloro	NC(=O)COCCl	NC(=O)[CH-]OCCl	1538
methylsulfonyl	CS(=O)(=O)COCC(N)=O	CS(=O)(=O)CO[CH-]C(N)=O	1510
trifluoromethyl	NC(=O)COCC(F)(F)F	NC(=O)[CH-]OCC(F)(F)F	1537
amino	NCOCC(N)=O	NCO[CH-]C(N)=O	1567
tert-butyl	CC(C)(C)COCC(N)=O	CC(C)(C)CO[CH-]C(N)=O	1572
benzyl	NC(=O)COCCc1ccccc1	NC(=O)[CH-]OCCc1ccccc1	1568
ethyl	CCCOCC(N)=O	CCCO[CH-]C(N)=O	1578
aminomethyl	NCCOCC(N)=O	NCCO[CH-]C(N)=O	1562
trimethylsilyl	C[Si](C)(C)COCC(N)=O	C[Si](C)(C)CO[CH-]C(N)=O	1565
H	COCC(N)=O	CO[CH-]C(N)=O	1577
vinyl	C=CCOCC(N)=O	C=CCO[CH-]C(N)=O	1571
nitro	NC(=O)COC[N+](=O)[O-]	NC(=O)[CH-]OC[N+](=O)[O-]	1516